Acidities, computed (isolated molecules, 298.15 K, ±2 kJ/mol):

NS(=O)(=O)C1CCC1

{"ion_formed": "[NH-]S(=O)(=O)C1CCC1", "atom": "N", "deprotonation_enthalpy_kj_per_mol": 1447.3}

CC(=O)C(CN(C)C)(c1ccccn1)c1nnns1

{"ion_formed": "[CH2-]C(=O)C(CN(C)C)(c1ccccn1)c1nnns1", "atom": "C", "deprotonation_enthalpy_kj_per_mol": 1466.6}